Calculated reaction thermochemistry (isolated molecules, 298.15 K, machine-learned potential, ±0.03 eV)

reaction: type, heat of reaction (eV)
- COC1(CF)CCOC1C(C)(C)C + C ⇌ CF + COC1(C)CCOC1C(C)(C)C: exchange of groups with methane, 0.187